**Enthalpies of isomers of C11H16BBrN6O4S, computed (isolated molecules, 298.15 K, from a machine-learned potential, ±1.4 kJ/mol)**

| isomer | relative enthalpy (kJ/mol) |
| --- | --- |
| CC(=O)N(C(=O)N[C@]12C[C@H](Br)C[C@@H]1[C@H](B(O)O)CS2)c1nn[nH]n1 | 41.3 |
| CC(=O)N(C(=O)N[C@]12C[C@@H](Br)C[C@H]1[C@H](B(O)O)CS2)c1nn[nH]n1 | 0.0 |
| CC(=O)N(C(=O)N[C@]12C[C@H](Br)C[C@H]1[C@H](B(O)O)CS2)c1nn[nH]n1 | 10.6 |
| CC(=O)N(C(=O)N[C@]12C[C@@H](Br)C[C@H]1[C@@H](B(O)O)CS2)c1nn[nH]n1 | 13.1 |